## Computed conformers (gas phase, atoms numbered as in the SMILES, hydrogens last, ±0.004 eV)

### COc1ncccc1O

conformer: shape | relative energy (eV)
1: C1-O2-C3-N4 0°; C7-C8-O9-H16 -179° | 0.000
2: C1-O2-C3-N4 0°; C7-C8-O9-H16 0° | 0.200

### CS(=O)(=O)c1cccnc1C(=O)O

1: C1-S2-C5-C6 -113°; N9-C10-C11-O12 165°; C10-C11-O13-H20 4°; hydrogen bond O13-H···N9 1.93 Å | 0.000
2: C1-S2-C5-C6 -104°; N9-C10-C11-O12 117°; C10-C11-O13-H20 179° | 0.049
3: C1-S2-C5-C6 -98°; N9-C10-C11-O12 -61°; C10-C11-O13-H20 179° | 0.140

### CS(=O)(=O)c1cccnc1F

conformer: shape; relative energy (eV)
1: C1-S2-C5-C6 -120°; 0.000
2: C1-S2-C5-C6 0°; 0.226

### CS(=O)(=O)c1ncccc1-c1ccccc1

conformer: shape | relative energy (eV)
1: C1-S2-C5-N6 -17°; C9-C10-C11-C12 54° | 0.000
2: C1-S2-C5-N6 -124°; C9-C10-C11-C12 -117° | 0.150